Computed bond lengths and angles (gas phase, atoms numbered as in the SMILES, hydrogens last)

COC(=O)[C@]12CCOCC[C@H]1CCOC2

| bond | length (Å) |
| --- | --- |
| C1-O2 | 1.432 |
| O2-C3 | 1.345 |
| C3=O4 | 1.206 |
| C3-C5 | 1.521 |
| C5-C6 | 1.531 |
| C6-C7 | 1.519 |
| C7-O8 | 1.419 |
| O8-C9 | 1.412 |
| C9-C10 | 1.527 |
| C10-C11 | 1.530 |
| C11-C12 | 1.527 |
| C12-C13 | 1.518 |
| C13-O14 | 1.419 |
| O14-C15 | 1.409 |
| C11-C5 | 1.550 |
| C15-C5 | 1.544 |

| angle | value (degrees) |
| --- | --- |
| C1-O2-C3 | 114.5 |
| O2-C3-O4 | 122.4 |
| O2-C3-C5 | 112.1 |
| O4-C3-C5 | 125.5 |
| C3-C5-C6 | 108.9 |
| C3-C5-C11 | 109.3 |
| C3-C5-C15 | 107.8 |
| C6-C5-C11 | 115.0 |
| C6-C5-C15 | 108.7 |
| C11-C5-C15 | 106.9 |
| C5-C6-C7 | 116.5 |
| C6-C7-O8 | 110.9 |
| C7-O8-C9 | 115.2 |
| O8-C9-C10 | 115.4 |

COC(=O)[C@]12CCOCC[C@@H]1CCOC2

| bond | length (Å) |
| --- | --- |
| C1-O2 | 1.432 |
| O2-C3 | 1.345 |
| C3=O4 | 1.205 |
| C3-C5 | 1.517 |
| C5-C6 | 1.539 |
| C6-C7 | 1.517 |
| C7-O8 | 1.411 |
| O8-C9 | 1.417 |
| C9-C10 | 1.520 |
| C10-C11 | 1.538 |
| C11-C12 | 1.533 |
| C12-C13 | 1.513 |
| C13-O14 | 1.419 |
| O14-C15 | 1.404 |
| C11-C5 | 1.543 |
| C15-C5 | 1.544 |

| angle | value (degrees) |
| --- | --- |
| C1-O2-C3 | 114.4 |
| O2-C3-O4 | 122.7 |
| O2-C3-C5 | 111.3 |
| O4-C3-C5 | 126.0 |
| C3-C5-C6 | 111.7 |
| C3-C5-C11 | 112.3 |
| C3-C5-C15 | 107.5 |
| C6-C5-C11 | 112.1 |
| C6-C5-C15 | 104.9 |
| C11-C5-C15 | 107.9 |
| C5-C6-C7 | 117.4 |
| C6-C7-O8 | 113.9 |
| C7-O8-C9 | 112.7 |
| O8-C9-C10 | 114.4 |

NCc1cccc(CCc2ccnnc2)c1

| bond | length (Å) |
| --- | --- |
| N1-C2 | 1.464 |
| C2-C3 | 1.504 |
| C3:C4 | 1.395 |
| C4:C5 | 1.388 |
| C5:C6 | 1.393 |
| C6:C7 | 1.392 |
| C7-C8 | 1.503 |
| C8-C9 | 1.546 |
| C9-C10 | 1.498 |
| C10:C11 | 1.379 |
| C11:C12 | 1.394 |
| C12:N13 | 1.329 |
| N13:N14 | 1.335 |
| N14:C15 | 1.328 |
| C7:C16 | 1.396 |
| C16:C3 | 1.390 |
| C15:C10 | 1.401 |

| angle | value (degrees) |
| --- | --- |
| N1-C2-C3 | 109.2 |
| C2-C3-C4 | 120.4 |
| C2-C3-C16 | 120.5 |
| C4-C3-C16 | 118.9 |
| C3-C4-C5 | 120.3 |
| C4-C5-C6 | 120.2 |
| C5-C6-C7 | 120.5 |
| C6-C7-C8 | 120.5 |
| C6-C7-C16 | 118.6 |
| C8-C7-C16 | 120.5 |
| C7-C8-C9 | 111.2 |
| C8-C9-C10 | 111.4 |
| C9-C10-C11 | 122.9 |
| C9-C10-C15 | 121.5 |

C=C[C@H](CN)N/C=C\S

| bond | length (Å) |
| --- | --- |
| C1=C2 | 1.332 |
| C2-C3 | 1.505 |
| C3-C4 | 1.523 |
| C4-N5 | 1.456 |
| C3-N6 | 1.452 |
| N6-C7 | 1.373 |
| C7=C8 | 1.344 |
| C8-S9 | 1.764 |

| angle | value (degrees) |
| --- | --- |
| C1-C2-C3 | 125.2 |
| C2-C3-C4 | 110.8 |
| C2-C3-N6 | 114.1 |
| C4-C3-N6 | 108.8 |
| C3-C4-N5 | 109.6 |
| C3-N6-C7 | 119.4 |
| N6-C7-C8 | 125.8 |
| C7-C8-S9 | 121.6 |

CP(C)C/N=C\[Si](C)(C)C

| bond | length (Å) |
| --- | --- |
| C1-P2 | 1.835 |
| P2-C3 | 1.835 |
| P2-C4 | 1.858 |
| C4-N5 | 1.444 |
| N5=C6 | 1.281 |
| C6-Si7 | 1.904 |
| Si7-C8 | 1.869 |
| Si7-C9 | 1.870 |
| Si7-C10 | 1.867 |

| angle | value (degrees) |
| --- | --- |
| C1-P2-C3 | 99.4 |
| C1-P2-C4 | 99.4 |
| C3-P2-C4 | 100.6 |
| P2-C4-N5 | 113.3 |
| C4-N5-C6 | 118.9 |
| N5-C6-Si7 | 131.7 |
| C6-Si7-C8 | 110.8 |
| C6-Si7-C9 | 112.3 |
| C6-Si7-C10 | 104.4 |
| C8-Si7-C9 | 110.5 |
| C8-Si7-C10 | 109.4 |
| C9-Si7-C10 | 109.2 |

COC(=O)/C=C\N(C)CCC(=O)O

| bond | length (Å) |
| --- | --- |
| C1-O2 | 1.430 |
| O2-C3 | 1.342 |
| C3=O4 | 1.230 |
| C3-C5 | 1.443 |
| C5=C6 | 1.369 |
| C6-N7 | 1.343 |
| N7-C8 | 1.453 |
| N7-C9 | 1.451 |
| C9-C10 | 1.535 |
| C10-C11 | 1.519 |
| C11=O12 | 1.205 |
| C11-O13 | 1.331 |

| angle | value (degrees) |
| --- | --- |
| C1-O2-C3 | 115.0 |
| O2-C3-O4 | 120.4 |
| O2-C3-C5 | 110.8 |
| O4-C3-C5 | 128.7 |
| C3-C5-C6 | 131.6 |
| C5-C6-N7 | 134.1 |
| C6-N7-C8 | 120.0 |
| C6-N7-C9 | 124.3 |
| C8-N7-C9 | 115.4 |
| N7-C9-C10 | 112.8 |
| C9-C10-C11 | 113.7 |
| C10-C11-O12 | 121.7 |
| C10-C11-O13 | 117.2 |
| O12-C11-O13 | 121.1 |